**Isomers (computed, gas phase, 298.15 K)**

C12H16N4O2S2 (±0.9 kcal/mol)

isomer,relative enthalpy (kcal/mol)
N[C@]12C[C@H](C(=O)O)[C@H]1CC[C@H](/N=C/c1cnsn1)CS2,0.0
NN[C@H]1C[C@H](C#Cc2cnccc2S(N)(=O)=O)CCS1,51.2
CC(C)(CC(=O)Oc1nnns1)[C@H]1CCSC[C@H]1C#N,19.4
CCc1ccc2c(c1)S[C@H](C#N)[C@H](NN)[C@H]2S(N)(=O)=O,11.7

C17H31NO2 (±0.3 kcal/mol)

isomer,relative enthalpy (kcal/mol)
C[C@H](OC[C@H]1CCCC[C@H]1C(N)=O)C1CCCCCC1,5.3
C[C@H](OC[C@@H]1CCCC[C@@H]1C(N)=O)C1CCCCCC1,1.6
C[C@H](OC[C@@H]1CCCC[C@H]1C(N)=O)C1CCCCCC1,0.0
C[C@H](OC[C@H]1CCCC[C@@H]1C(N)=O)C1CCCCCC1,0.7